**Computed isomers (isolated molecules, 298.15 K)**

C8H10O2S (±0.2 kcal/mol):

isomer: relative enthalpy (kcal/mol)
- C[S@](=O)[C@@H]1C[C@@H]1c1ccco1: 3.0
- C[S@](=O)[C@H]1C[C@H]1c1ccco1: 2.8
- C[S@](=O)[C@H]1C[C@@H]1c1ccco1: 0.3
- C[S@](=O)[C@@H]1C[C@H]1c1ccco1: 0.0

C14H12O2 (±0.7 kcal/mol):

- c1ccc(Oc2cccc([C@H]3CO3)c2)cc1: 54.2
- COC(=O)c1cccc(-c2ccccc2)c1: 8.3
- O=C(O)Cc1cccc(-c2ccccc2)c1: 0.0

C12H19F5N4O3 (±0.3 kcal/mol):

- C[C@]12NC[C@@H](O)[C@@H](CN)C[C@]1(OC(F)(F)F)N(C(N)=O)[C@H]2C(F)F: 13.7
- C[C@]12NC[C@@H](O)[C@H](CN)C[C@]1(OC(F)(F)F)N(C(N)=O)[C@@H]2C(F)F: 13.4
- C[C@]12NC[C@H](O)[C@@H](CN)C[C@]1(OC(F)(F)F)N(C(N)=O)[C@H]2C(F)F: 13.2
- C[C@]12NC[C@H](O)[C@@H](CN)C[C@@]1(OC(F)(F)F)N(C(N)=O)[C@@H]2C(F)F: 0.0

C9H13NOSi (±0.2 kcal/mol):

- Nc1ccc(C/C(O)=C\[SiH3])cc1: 1.6
- Nc1ccc(C/C(O)=C/[SiH3])cc1: 0.0